**Computed proton affinities (gas phase, 298.15 K, ±1.9 kJ/mol)**

OCC1CC(Br)CO1

ion formed: atom, proton affinity (kJ/mol)
OCC1CC(Br)C[OH+]1: O, 834.9
[OH2+]CC1CC(Br)CO1: O, 828.6

O=C=Cc1cccs1

[OH+]=C=Cc1cccs1: O, 681.4

O=C(O)Cc1nnno1

O=C(O)Cc1[nH+]nno1: N, 830.3
OC(=[OH+])Cc1nnno1: O, 799.4
O=C(O)Cc1n[nH+]no1: N, 771.5
O=C(O)Cc1nn[nH+]o1: N, 728.0

CNC(=O)NCSC

CNC(=[OH+])NCSC: O, 920.9

C=C(C)C(=C=O)COC

C=C(C)C(=C=O)C[OH+]C: O, 822.2
C=C(C)C(=C=[OH+])COC: O, 716.4

Clc1nnno1

Clc1[nH+]nno1: N, 765.5
Clc1n[nH+]no1: N, 734.2
Clc1nn[nH+]o1: N, 691.6

OB(O)c1ccccc1

OB([OH2+])c1ccccc1: O, 768.3

NC(=S)CS

NC(=[SH+])CS: S, 875.5